# Conformers, computed (isolated molecules, atoms numbered as in the SMILES, hydrogens last, machine-learned potential, ±0.4 kJ/mol)

## C#C/C=N/C(=O)CO

conformer,shape,ΔE (kJ/mol)
1,C3-N4-C5-O6 44°; N4-C5-C7-O8 177°; C5-C7-O8-H13 7°; hydrogen bond O8-H···O6 2.08 Å,0.00
2,C3-N4-C5-O6 40°; N4-C5-C7-O8 28°; C5-C7-O8-H13 -49°,8.89
3,C3-N4-C5-O6 2°; N4-C5-C7-O8 -180°; C5-C7-O8-H13 -180°,21.49

## C#C/C=N\C(=O)COC(C)=O

conformer,shape,ΔE (kJ/mol)
1,C3-N4-C5-O6 -88°; N4-C5-C7-O8 176°; C5-C7-O8-C9 76°; C7-O8-C9-C10 -172°,0.00
2,C3-N4-C5-O6 86°; N4-C5-C7-O8 -178°; C5-C7-O8-C9 76°; C7-O8-C9-C10 -173°,3.71
3,C3-N4-C5-O6 66°; N4-C5-C7-O8 11°; C5-C7-O8-C9 72°; C7-O8-C9-C10 -179°,5.92

## C#C/C=N/C(=O)CS

conformer,shape,ΔE (kJ/mol)
1,C3-N4-C5-O6 44°; N4-C5-C7-S8 63°; C5-C7-S8-H13 -69°,0.00
2,C3-N4-C5-O6 46°; N4-C5-C7-S8 161°; C5-C7-S8-H13 35°,2.10

## C#C/C=N\C(=O)CS

conformer,shape,ΔE (kJ/mol)
1,C3-N4-C5-O6 89°; N4-C5-C7-S8 -170°; C5-C7-S8-H13 -14°,0.00
2,C3-N4-C5-O6 71°; N4-C5-C7-S8 57°; C5-C7-S8-H13 -74°,1.31
3,C3-N4-C5-O6 76°; N4-C5-C7-S8 -74°; C5-C7-S8-H13 61°,4.49
4,C3-N4-C5-O6 -87°; N4-C5-C7-S8 32°; C5-C7-S8-H13 -180°,10.57

## C#C/C=N/C(=O)C[Si](C)(C)C

conformer,shape,ΔE (kJ/mol)
1,C3-N4-C5-O6 -46°; N4-C5-C7-Si8 91°; C5-C7-Si8-C9 -175°,0.00
2,C3-N4-C5-O6 -46°; N4-C5-C7-Si8 85°; C5-C7-Si8-C9 -71°,0.15
3,C3-N4-C5-O6 53°; N4-C5-C7-Si8 -179°; C5-C7-Si8-C9 -180°,11.02

## C#C/C=N\C(=O)C[Si](C)(C)C

conformer,shape,ΔE (kJ/mol)
1,C3-N4-C5-O6 -83°; N4-C5-C7-Si8 87°; C5-C7-Si8-C9 175°,0.00
2,C3-N4-C5-O6 64°; N4-C5-C7-Si8 94°; C5-C7-Si8-C9 53°,1.44
3,C3-N4-C5-O6 85°; N4-C5-C7-Si8 154°; C5-C7-Si8-C9 -170°,5.25